**Computed effects of one substituent (gas phase, 298.15 K, from a machine-learned potential, ±0.5 kcal/mol)**

Bond dissociation enthalpy:

substituent	molecule	product	bond dissociation enthalpy (kcal/mol)
vinyl	C=Cc1cccc(C(=O)O)c1	C=Cc1cc[c]c(C(=O)O)c1 + [H]	114.2
methylsulfonyl	CS(=O)(=O)c1cccc(C(=O)O)c1	CS(=O)(=O)c1cc[c]c(C(=O)O)c1 + [H]	114.5
trimethylsilyl	C[Si](C)(C)c1cccc(C(=O)O)c1	C[Si](C)(C)c1cc[c]c(C(=O)O)c1 + [H]	113.6
methyl	Cc1cccc(C(=O)O)c1	Cc1cc[c]c(C(=O)O)c1 + [H]	114.1
isopropyl	CC(C)c1cccc(C(=O)O)c1	CC(C)c1cc[c]c(C(=O)O)c1 + [H]	114.1
phenyl	O=C(O)c1cccc(-c2ccccc2)c1	O=C(O)c1[c]ccc(-c2ccccc2)c1 + [H]	114.2
methylsulfinyl	CS(=O)c1cccc(C(=O)O)c1	CS(=O)c1cc[c]c(C(=O)O)c1 + [H]	114.3
benzyl	O=C(O)c1cccc(Cc2ccccc2)c1	O=C(O)c1[c]ccc(Cc2ccccc2)c1 + [H]	114.1

substituent	molecule	product	bond dissociation enthalpy (kcal/mol)
phenyl	CC(=O)Oc1nccc(-c2ccccc2)n1	CC(=O)Oc1nc[c]c(-c2ccccc2)n1 + [H]	114.2
carbamoyl	CC(=O)Oc1nccc(C(N)=O)n1	CC(=O)Oc1nc[c]c(C(N)=O)n1 + [H]	117.9
mercapto	CC(=O)Oc1nccc(S)n1	CC(=O)Oc1nc[c]c(S)n1 + [H]	116.0
nitro	CC(=O)Oc1nccc([N+](=O)[O-])n1	CC(=O)Oc1nc[c]c([N+](=O)[O-])n1 + [H]	117.9
aminomethyl	CC(=O)Oc1nccc(CN)n1	CC(=O)Oc1nc[c]c(CN)n1 + [H]	115.3
acetyl	CC(=O)Oc1nccc(C(C)=O)n1	CC(=O)Oc1nc[c]c(C(C)=O)n1 + [H]	117.4
methoxy	COc1ccnc(OC(C)=O)n1	COc1[c]cnc(OC(C)=O)n1 + [H]	117.0
acetamido	CC(=O)Nc1ccnc(OC(C)=O)n1	CC(=O)Nc1[c]cnc(OC(C)=O)n1 + [H]	116.2

Deprotonation enthalpy:

substituent	molecule	product	deprotonation enthalpy (kcal/mol)
methoxycarbonyl	COCNC(=O)OCC(=O)OC	COC[N-]C(=O)OCC(=O)OC	351.7
ethynyl	C#CCOC(=O)NCOC	C#CCOC(=O)[N-]COC	353.2
acetoxy	COCNC(=O)OCOC(C)=O	COC[N-]C(=O)OCOC(C)=O	350.6
methylsulfonyl	COCNC(=O)OCS(C)(=O)=O	COC[N-]C(=O)OCS(C)(=O)=O	341.2
vinyl	C=CCOC(=O)NCOC	C=CCOC(=O)[N-]COC	355.6
acetamido	COCNC(=O)OCNC(C)=O	COC[N-]C(=O)OCNC(C)=O	349.0
carbamoyl	COCNC(=O)OCC(N)=O	COC[N-]C(=O)OCC(N)=O	346.1
hydroxymethyl	COCNC(=O)OCCO	COC[N-]C(=O)OCCO	348.6